# Calculated deprotonation enthalpies (gas phase, 298.15 K, ±2 kJ/mol)

## CC(=O)NCC#CCC1CC1

ion formed	atom	deprotonation enthalpy (kJ/mol)
CC(=O)[N-]CC#CCC1CC1	N	1489.0
[CH2-]C(=O)NCC#CCC1CC1	C	1564.2

## NC(Cc1ccccc1)NC(=O)c1ccccc1

ion formed	atom	deprotonation enthalpy (kJ/mol)
NC(Cc1ccccc1)[N-]C(=O)c1ccccc1	N	1450.6
[NH-]C(Cc1ccccc1)NC(=O)c1ccccc1	N	1568.1

## CCc1cccc(S(=O)(=O)NCC(=O)O)c1

ion formed	atom	deprotonation enthalpy (kJ/mol)
CCc1cccc(S(=O)(=O)NCC(=O)[O-])c1	O	1353.3
CCc1cccc(S(=O)(=O)[N-]CC(=O)O)c1	N	1373.5
CCc1cccc(S(=O)(=O)N[CH-]C(=O)O)c1	C	1451.7

## CS(=O)CN(C=O)CCC(=O)O

ion formed	atom	deprotonation enthalpy (kJ/mol)
CS(=O)CN(C=O)CCC(=O)[O-]	O	1372.5
CS(=O)[CH-]N(C=O)CCC(=O)O	C	1445.0
CS(=O)CN(C=O)C[CH-]C(=O)O	C	1446.4
[CH2-]S(=O)CN(C=O)CCC(=O)O	C	1485.9

## COc1nnc(NN)s1

ion formed	atom	deprotonation enthalpy (kJ/mol)
COc1nnc([N-]N)s1	N	1458.9
COc1nnc(N[NH-])s1	N	1541.2

## CC(=O)Oc1ccnc(F)n1

ion formed	atom	deprotonation enthalpy (kJ/mol)
[CH2-]C(=O)Oc1ccnc(F)n1	C	1453.0

## CCOCN(C)c1c(C#N)nn(C#N)c1C(C)c1noc(F)c1O

ion formed	atom	deprotonation enthalpy (kJ/mol)
CCOCN(C)c1c(C#N)nn(C#N)c1C(C)c1noc(F)c1[O-]	O	1370.8

## CC(=O)Nc1cccc(CO)c1

ion formed	atom	deprotonation enthalpy (kJ/mol)
CC(=O)[N-]c1cccc(CO)c1	N	1444.7
CC(=O)Nc1cccc(C[O-])c1	O	1524.0
[CH2-]C(=O)Nc1cccc(CO)c1	C	1527.3

## C=C(C(N)=O)C1CC1

ion formed	atom	deprotonation enthalpy (kJ/mol)
C=C(C([NH-])=O)C1CC1	N	1497.3